Enthalpies of isomers (calculated, gas phase, 298.15 K)

C7H12O4S (±0.02 eV):

isomer                               enthalpy above the lowest of these (eV)
C#CCCOCOCS(C)(=O)=O                  3.498
CC[C@@H]1C(=O)OC[C@H]1S(C)(=O)=O     0.502
CCCOC(=O)/C=C/S(C)(=O)=O             1.253
CCO[C@@]1(C(=O)O)C[C@H](O)CS1        0.307
C[S@@](=O)[C@@H](CC=O)CCC(=O)O       0.855
CS(=O)(=O)[C@@H]1C[C@H](O)CCC1=O     0.690
CS(=O)(=O)[C@@H]1CCC[C@@H](C=O)O1    1.379
CS(=O)(=O)[C@@H]1CC[C@@H](C(=O)O)C1  0.000
COC(=O)CC(=O)C[C@@H](O)SC            0.598
COC(=O)[C@@H](O)CC(=O)CSC            0.529
CC(=O)OCC(=O)SCCCO                   0.345
CC(=O)CCO/C=C/S(C)(=O)=O             1.765

C8H15NO (±0.009 eV):

isomer              enthalpy above the lowest of these (eV)
C=C(C)CO/C=C/N(C)C  0.000
C=C(C)CO/C=C\N(C)C  0.017

C10H12O2 (±0.01 eV):

isomer                  enthalpy above the lowest of these (eV)
C=C/C=C(/C#CC)C(=O)COC  0.126
C=C/C=C(\C#CC)C(=O)COC  0.000

C10H17NO2 (±0.02 eV):

isomer                                   enthalpy above the lowest of these (eV)
N#C[C@@H]1CCCCCC[C@]1(O)CO               1.255
CC(=O)N[C@@H]1C[C@H]2CCCC[C@H]2O1        0.182
C[C@@H]1CC[C@@H]2CCN[C@@H]2[C@H]1C(=O)O  0.009
O/N=C/[C@@H]1CC[C@H]2CCCO[C@@H]2C1       2.230
NC[C@@]12CCC[C@@H]1C[C@H](C(=O)O)C2      0.000
N[C@@H]1C[C@@H]2CCCCO[C@@H]2[C@H]1C=O    1.322

C8H19NSi (±0.009 eV):

isomer                    enthalpy above the lowest of these (eV)
CN(/C=C/[SiH3])CC(C)(C)C  0.000
CN(/C=C\[SiH3])CC(C)(C)C  0.172

C5H5F3O3 (±0.009 eV):

isomer                 enthalpy above the lowest of these (eV)
O=C(/C=C/C(F)(F)F)OCO  0.000
O=C(/C=C\C(F)(F)F)OCO  0.231